Reaction energies, computed (gas phase, 298.15 K, from a machine-learned potential, ±0.6 kcal/mol)

reaction	ΔH (kcal/mol)
CC(C)(CF)S(C)(=O)=O + ClCl → CC(C)(CF)S(=O)(=O)CCl + Cl	-21.5
CC(C)(CF)S(C)(=O)=O + ClCl → CC(C)(C(F)Cl)S(C)(=O)=O + Cl	-29.3
CC(C)(CF)[N+](=O)[O-] + ClCl → CC(CF)(CCl)[N+](=O)[O-] + Cl	-26.1
CC(C)(CF)[N+](=O)[O-] + 3 [H][H] → CC(C)(N)CF + 2 O	-105.3
CC(C)(CN)C(=O)O + C → CC(C)(C)CN + O=CO	10.3
CC(C)(CN)C(=O)O + CO → COC(=O)C(C)(C)CN + O	-4.2
CC(C)(CN)C(F)(F)F + C → CC(C)(C)C(F)(F)F + CN	3.3
CC(C)(CN)C(F)(F)F + C → CC + CC(CN)C(F)(F)F	4.8
CC(C)(CN)C(N)=O + ClCl → CC(C)(C(N)=O)C(N)Cl + Cl	-32.6
CC(C)(CN)C(N)=O + C → CC(C)(C)C(N)=O + CN	7.9
CC(C)(CN)CC#N + C → C#N + CCC(C)(C)CN	13.2
CC(C)(CN)CC#N + O → CC(C)(CN)CC(N)=O	-17.0